Calculated tautomers (isolated molecules, 298.15 K, machine-learned potential, ±2 kJ/mol):

tautomer A: tautomer B | ΔH (A to B) (kJ/mol) | ΔG (A to B) (kJ/mol)
CC(=O)CC(=O)CC(N)=O: CC(O)=CC(O)=CC(=N)O | 54 | 61
CC(=O)CC(=O)CC(N)=O: CC(=O)CC(=O)CC(=N)O | 54 | 53
CC(=O)CC(=O)CC(N)=O: C=C(O)C=C(O)CC(N)=O | 62 | 66
CC(=O)CC(=O)CC(N)=O: C=C(O)C=C(O)C=C(N)O | 124 | 128
Brc1cc(Cc2ccccc2)[nH]n1: Brc1cc(Cc2ccccc2)n[nH]1 | 5 | 5
COCNC(=O)CC(C)(C)C: COCN=C(O)CC(C)(C)C | 50 | 52
COCNC(=O)CC(C)(C)C: COCNC(O)=CC(C)(C)C | 112 | 113
NC(=S)Cc1ccc(Cl)cc1: N=C(S)Cc1ccc(Cl)cc1 | 36 | 34
NC(=S)Cc1ccc(Cl)cc1: NC(S)=Cc1ccc(Cl)cc1 | 48 | 47